Vibrations, calculated (gas phase, harmonic)

**O=CN1C[C@H](F)CC1=O, C5H6FNO2**

Harmonic vibrations (cm^-1): 75, 104, 174, 206, 300, 362, 376, 450, 560, 608, 666, 771, 842, 887, 910, 980, 1043, 1046, 1067, 1104, 1195, 1244, 1278, 1302, 1338, 1352, 1383, 1396, 1428, 1450, 1513, 1763, 1819, 3065, 3072, 3073, 3125, 3141, 3156
Zero-point energy: 297 kJ/mol
Entropy at 298.15 K (vibrations below 60 cm^-1 counted as 60): 369.6 J/(mol K)
Rotational constants (GHz): 2.411, 1.455, 1.027

**CO[C@H](Cl)CCOc1ccccc1, C10H13ClO2**

Harmonic vibrations (cm^-1): 26, 38, 52, 85, 124, 173, 190, 227, 236, 248, 303, 419, 425, 433, 446, 516, 524, 612, 622, 702, 731, 766, 799, 832, 875, 899, 958, 977, 985, 997, 1015, 1047, 1093, 1102, 1110, 1131, 1171, 1182, 1186, 1195, 1223, 1247, 1273, 1281, 1319, 1332, 1359, 1376, 1420, 1424, 1472, 1484, 1492, 1500, 1517, 1520, 1538, 1638, 1653, 3026, 3026, 3072, 3081, 3086, 3102, 3133, 3160, 3184, 3191, 3204, 3212, 3222
Zero-point energy: 564 kJ/mol
Entropy at 298.15 K (vibrations below 60 cm^-1 counted as 60): 477.2 J/(mol K)
Rotational constants (GHz): 1.717, 0.272, 0.269

**O=Cc1ccc2nocc2c1CCc1cccc2ncncc12, C18H13N3O2**

Harmonic vibrations (cm^-1): 15, 34, 41, 75, 86, 110, 140, 158, 183, 218, 226, 270, 295, 315, 337, 364, 390, 427, 449, 468, 475, 488, 533, 536, 562, 570, 594, 609, 611, 648, 674, 688, 719, 770, 775, 818, 824, 830, 832, 840, 873, 889, 906, 925, 937, 945, 954, 975, 984, 1003, 1009, 1018, 1022, 1061, 1087, 1099, 1135, 1166, 1173, 1184, 1186, 1210, 1232, 1241, 1277, 1278, 1296, 1335, 1347, 1364, 1382, 1398, 1406, 1415, 1440, 1444, 1448, 1489, 1491, 1493, 1507, 1517, 1574, 1588, 1612, 1628, 1659, 1663, 1746, 2926, 3052, 3060, 3118, 3127, 3164, 3173, 3175, 3191, 3196, 3216, 3223, 3266
Zero-point energy: 723 kJ/mol
Entropy at 298.15 K (vibrations below 60 cm^-1 counted as 60): 557.8 J/(mol K)
Rotational constants (GHz): 0.438, 0.224, 0.187